**Reaction enthalpies from bond strengths, computed (gas phase, 298.15 K, bond dissociation enthalpies in kcal/mol, machine-learned potential, ±0.5 kcal/mol)**

C#CCC1C=CCC1 + OO → C#CCC1C=CC(O)C1 + O; broken C-H in C#CCC1C=CCC1 84.5, O-O in OO 50.1; formed C-O in C#CCC1C=CC(O)C1 81.9, H-O in O 118.6; ΔH 134.6 - 200.5 = -65.9 kcal/mol